**Conformers (calculated, isolated molecules, atoms numbered as in the SMILES, hydrogens last, ±0.4 kJ/mol)**

**Cn1c(S(C)(=O)=O)nc(CCc2nnncc2Br)c1O**

conformer	shape	energy above the lowest (kJ/mol)
1	N2-C3-S4-C5 167°; N8-C9-C10-C11 -80°; C9-C10-C11-C12 -70°; C10-C11-C12-N13 -5°; C9-C19-O20-H32 -34°; hydrogen bond O20-H···N13 1.93 Å	0.00
2	N2-C3-S4-C5 -171°; N8-C9-C10-C11 79°; C9-C10-C11-C12 70°; C10-C11-C12-N13 6°; C9-C19-O20-H32 34°; hydrogen bond O20-H···N13 1.94 Å	0.05
3	N2-C3-S4-C5 171°; N8-C9-C10-C11 -156°; C9-C10-C11-C12 61°; C10-C11-C12-N13 -96°; C9-C19-O20-H32 -58°; hydrogen bond O20-H···N13 1.84 Å	6.30
4	N2-C3-S4-C5 179°; N8-C9-C10-C11 155°; C9-C10-C11-C12 -60°; C10-C11-C12-N13 96°; C9-C19-O20-H32 59°; hydrogen bond O20-H···N13 1.85 Å	6.37

**C=C[C@@H]1CC[C@H](/N=C/c2ccoc2C)CC[C@@H](C)C1**

conformer	shape	energy above the lowest (kJ/mol)
1	C1-C2-C3-C4 121°; C5-C6-N7-C8 120°; N7-C8-C9-C10 1°	0.00
2	C1-C2-C3-C4 -119°; C5-C6-N7-C8 120°; N7-C8-C9-C10 1°	0.01
3	C1-C2-C3-C4 -115°; C5-C6-N7-C8 111°; N7-C8-C9-C10 1°	0.25
4	C1-C2-C3-C4 4°; C5-C6-N7-C8 113°; N7-C8-C9-C10 174°	3.25

**F[C@@H](CCl)COc1ccccc1**

conformer	shape	energy above the lowest (kJ/mol)
1	F1-C2-C3-Cl4 -174°; F1-C2-C5-O6 -70°; C2-C5-O6-C7 -179°; C5-O6-C7-C8 178°	0.00
2	F1-C2-C3-Cl4 -67°; F1-C2-C5-O6 175°; C2-C5-O6-C7 -180°; C5-O6-C7-C8 0°	2.79
3	F1-C2-C3-Cl4 -171°; F1-C2-C5-O6 70°; C2-C5-O6-C7 -178°; C5-O6-C7-C8 -2°	3.37
4	F1-C2-C3-Cl4 -172°; F1-C2-C5-O6 -72°; C2-C5-O6-C7 100°; C5-O6-C7-C8 164°	5.65

**C[C@@H]1OC[C@@]2(P(C)C)CCCN[C@H]12**

conformer	shape	energy above the lowest (kJ/mol)
1	C4-C5-P6-C7 94°; C4 on C5 equatorial; P6 on C5 axial; C2 on C13 equatorial	0.00
2	C4-C5-P6-C7 87°; C4 on C5 equatorial; P6 on C5 axial; C2 on C13 equatorial	12.76
3	C4-C5-P6-C7 -157°; C4 on C5 equatorial; P6 on C5 axial; C2 on C13 equatorial	18.30
4	C4-C5-P6-C7 -29°; C4 on C5 equatorial; P6 on C5 axial; C2 on C13 equatorial	24.73

**C[C@@H]1OC[C@]2(P(C)C)CCCN[C@@H]12**

conformer	shape	energy above the lowest (kJ/mol)
1	C4-C5-P6-C7 -86°; C4 on C5 equatorial; P6 on C5 axial; C2 on C13 equatorial	0.00
2	C4-C5-P6-C7 -70°; C4 on C5 equatorial; P6 on C5 axial; C2 on C13 equatorial	9.87
3	C4-C5-P6-C7 -171°; C4 on C5 equatorial; P6 on C5 axial; C2 on C13 equatorial	15.67
4	C4-C5-P6-C7 30°; C4 on C5 equatorial; P6 on C5 axial; C2 on C13 equatorial	16.86

**COC(=O)N1CC[C@@H](Br)CC1=O**

conformer	shape	energy above the lowest (kJ/mol)
1	C1-O2-C3-O4 5°; O2-C3-N5-C6 -167°	0.00
2	C1-O2-C3-O4 -5°; O2-C3-N5-C6 166°	0.14
3	C1-O2-C3-O4 -1°; O2-C3-N5-C6 174°	7.74
4	C1-O2-C3-O4 2°; O2-C3-N5-C6 14°	9.14